Electron affinities of radicals, calculated (isolated molecules, 298.15 K, from a machine-learned potential, ±0.5 kcal/mol):

{"radical": "O=C1OCC[C]1CCO", "anion": "O=C1OCC[C-]1CCO", "electron_affinity_kcal_per_mol": 46.1}
{"radical": "[CH2]C(=O)OCSCCC", "anion": "[CH2-]C(=O)OCSCCC", "electron_affinity_kcal_per_mol": 49.0}
{"radical": "[O]CCC1CCOC1=O", "anion": "O=C1OCCC1CC[O-]", "electron_affinity_kcal_per_mol": 52.6}